Interaction energies, computed (gas phase, molecules kept rigid in the shapes that they have in contact, zero with the same shapes far apart, ±0.004 eV):

CSCC(C)C and CBr (bromomethane), S···Br

{"distance_angstrom": 3.98, "energy_ev": -0.101}
{"distance_angstrom": 4.18, "energy_ev": -0.156}
{"distance_angstrom": 4.38, "energy_ev": -0.170}
{"distance_angstrom": 4.58, "energy_ev": -0.162}
{"distance_angstrom": 4.78, "energy_ev": -0.145}
{"distance_angstrom": 5.08, "energy_ev": -0.114}
{"distance_angstrom": 5.38, "energy_ev": -0.087}
{"distance_angstrom": 5.88, "energy_ev": -0.053}
{"distance_angstrom": 6.38, "energy_ev": -0.034}
{"distance_angstrom": 7.38, "energy_ev": -0.014}
{"distance_angstrom": 8.38, "energy_ev": -0.007}
{"distance_angstrom": 10.38, "energy_ev": -0.002}

CO[C@@H](Cl)CO and CC(=O)O (acetic acid), O···H

{"distance_angstrom": 1.39, "energy_ev": -0.151}
{"distance_angstrom": 1.59, "energy_ev": -0.414}
{"distance_angstrom": 1.79, "energy_ev": -0.470}
{"distance_angstrom": 1.99, "energy_ev": -0.440}
{"distance_angstrom": 2.19, "energy_ev": -0.381}
{"distance_angstrom": 2.49, "energy_ev": -0.286}
{"distance_angstrom": 2.79, "energy_ev": -0.207}
{"distance_angstrom": 3.29, "energy_ev": -0.119}
{"distance_angstrom": 3.79, "energy_ev": -0.070}
{"distance_angstrom": 4.79, "energy_ev": -0.027}
{"distance_angstrom": 5.79, "energy_ev": -0.012}
{"distance_angstrom": 7.79, "energy_ev": -0.004}

C (methane) and BrBr (bromine), C···Br

{"distance_angstrom": 3.01, "energy_ev": -0.007}
{"distance_angstrom": 3.21, "energy_ev": -0.048}
{"distance_angstrom": 3.41, "energy_ev": -0.057}
{"distance_angstrom": 3.61, "energy_ev": -0.053}
{"distance_angstrom": 3.81, "energy_ev": -0.044}
{"distance_angstrom": 4.11, "energy_ev": -0.032}
{"distance_angstrom": 4.41, "energy_ev": -0.022}
{"distance_angstrom": 4.91, "energy_ev": -0.012}
{"distance_angstrom": 5.41, "energy_ev": -0.006}
{"distance_angstrom": 6.41, "energy_ev": -0.002}
{"distance_angstrom": 7.41, "energy_ev": -0.001}
{"distance_angstrom": 9.41, "energy_ev": 0.000}